## Calculated electron affinities of radicals (isolated molecules, 298.15 K, ±0.5 kcal/mol)

{"radical": "[NH]C(=O)C(N)CBr", "anion": "[NH-]C(=O)C(N)CBr", "electron_affinity_kcal_per_mol": 76.6}
{"radical": "[NH]C(CBr)C(N)=O", "anion": "[NH-]C(CBr)C(N)=O", "electron_affinity_kcal_per_mol": 42.5}
{"radical": "[NH]C(=O)CC(N)CC(=O)O", "anion": "[NH-]C(=O)CC(N)CC(=O)O", "electron_affinity_kcal_per_mol": 84.7}
{"radical": "NC(=O)[CH]C(N)CC(=O)O", "anion": "NC(=O)[CH-]C(N)CC(=O)O", "electron_affinity_kcal_per_mol": 53.2}
{"radical": "NC(=O)CC(N)[CH]C(=O)O", "anion": "NC(=O)CC(N)[CH-]C(=O)O", "electron_affinity_kcal_per_mol": 53.3}
{"radical": "NC(=O)CC(N)CC([O])=O", "anion": "NC(=O)CC(N)CC(=O)[O-]", "electron_affinity_kcal_per_mol": 95.4}
{"radical": "NC(CBr)CC[O]", "anion": "NC(CBr)CC[O-]", "electron_affinity_kcal_per_mol": 54.3}
{"radical": "N[C](CC(=O)O)C(=O)O", "anion": "N[C-](CC(=O)O)C(=O)O", "electron_affinity_kcal_per_mol": 44.3}
{"radical": "NC([CH]C(=O)O)C(=O)O", "anion": "NC([CH-]C(=O)O)C(=O)O", "electron_affinity_kcal_per_mol": 63.9}
{"radical": "NC(CC(=O)O)C([O])=O", "anion": "NC(CC(=O)O)C(=O)[O-]", "electron_affinity_kcal_per_mol": 102.1}
{"radical": "NC([CH]C(=O)O)C(F)(F)F", "anion": "NC([CH-]C(=O)O)C(F)(F)F", "electron_affinity_kcal_per_mol": 53.8}
{"radical": "NC(CC([O])=O)C(F)(F)F", "anion": "NC(CC(=O)[O-])C(F)(F)F", "electron_affinity_kcal_per_mol": 90.7}